Tautomers (calculated, isolated molecules, 298.15 K, ±0.03 eV):

tautomer A: tautomer B | ΔH (A to B) (eV) | ΔG (A to B) (eV)
CC(=O)Oc1cccnc1C(F)(F)F: C=C(O)Oc1cccnc1C(F)(F)F | 1.108 | 1.127